**Calculated isomers (gas phase, 298.15 K, from a machine-learned potential, ±0.3 kcal/mol)**

C10H10F2S:

isomer: relative enthalpy (kcal/mol)
FC(F)/C=C/[C@H]1C[C@H]1c1cccs1: 0.0
FC(F)/C=C/[C@H]1C[C@@H]1c1cccs1: 0.8
FC(F)/C=C\[C@H]1C[C@@H]1c1cccs1: 1.5
FC(F)/C=C\[C@H]1C[C@H]1c1cccs1: 1.7

C11H9F3N7PS:

N#C[C@H]([P@@](CF)c1cc(NCc2nc[nH]n2)ns1)C(F)(F)C#N: 0.0
N#C[C@H]([P@](CF)c1cc(NCc2nc[nH]n2)ns1)C(F)(F)C#N: 0.5